Bond lengths and angles, calculated (gas phase, atoms numbered as in the SMILES, hydrogens last):

CCc1c[nH]c(OC(C)=O)n1

bond: length (Å)
C1-C2: 1.526
C2-C3: 1.490
C3:C4: 1.365
C4:N5: 1.383
N5:C6: 1.350
C6-O7: 1.367
O7-C8: 1.355
C8-C9: 1.495
C8=O10: 1.204
C6:N11: 1.299
N11:C3: 1.386
C1-H12: 1.089
C1-H13: 1.088
C1-H14: 1.090
C2-H15: 1.092
C2-H16: 1.091
C4-H17: 1.074
N5-H18: 1.004
C9-H19: 1.088
C9-H20: 1.083
C9-H21: 1.088

angle: value (degrees)
C1-C2-C3: 112.2
C2-C3-C4: 129.1
C2-C3-N11: 120.8
C4-C3-N11: 110.1
C3-C4-N5: 105.9
C4-N5-C6: 105.7
N5-C6-O7: 125.3
N5-C6-N11: 113.9
O7-C6-N11: 120.8
C6-O7-C8: 121.8
O7-C8-C9: 109.8
O7-C8-O10: 124.4
C9-C8-O10: 125.8
C6-N11-C3: 104.4

CCc1c[nH]c(S(C)(=O)=O)n1

bond: length (Å)
C1-C2: 1.526
C2-C3: 1.491
C3:C4: 1.375
C4:N5: 1.369
N5:C6: 1.353
C6-S7: 1.755
S7-C8: 1.760
S7=O9: 1.437
S7=O10: 1.427
C6:N11: 1.311
N11:C3: 1.376
C1-H12: 1.089
C1-H13: 1.088
C1-H14: 1.089
C2-H15: 1.091
C2-H16: 1.091
C4-H17: 1.075
N5-H18: 1.006
C8-H19: 1.088
C8-H20: 1.086
C8-H21: 1.086

angle: value (degrees)
C1-C2-C3: 112.1
C2-C3-C4: 128.8
C2-C3-N11: 121.4
C4-C3-N11: 109.8
C3-C4-N5: 106.1
C4-N5-C6: 106.4
N5-C6-S7: 120.2
N5-C6-N11: 112.8
S7-C6-N11: 127.0
C6-S7-C8: 102.7
C6-S7-O9: 104.6
C6-S7-O10: 110.0
C8-S7-O9: 109.5
C8-S7-O10: 108.1

CCc1c[nH]c(SC)n1

bond: length (Å)
C1-C2: 1.526
C2-C3: 1.490
C3:C4: 1.364
C4:N5: 1.383
N5:C6: 1.358
C6-S7: 1.746
S7-C8: 1.798
C6:N9: 1.311
N9:C3: 1.386
C1-H10: 1.088
C1-H11: 1.089
C1-H12: 1.089
C2-H13: 1.091
C2-H14: 1.091
C4-H15: 1.074
N5-H16: 1.003
C8-H17: 1.087
C8-H18: 1.085
C8-H19: 1.085

angle: value (degrees)
C1-C2-C3: 112.1
C2-C3-C4: 129.2
C2-C3-N9: 120.8
C4-C3-N9: 110.0
C3-C4-N5: 105.7
C4-N5-C6: 106.9
N5-C6-S7: 121.2
N5-C6-N9: 112.0
S7-C6-N9: 126.8
C6-S7-C8: 98.2
C6-N9-C3: 105.4